Computed geometry and vibrations of CC(C)(C)[C@@H]1C[C@@H](C#N)N(C(=O)OCC(=O)c2cnsn2)[C@@H]1S, C14H18N4O3S2 (isolated molecules, Å, at the energy minimum):

Harmonic vibrations (cm^-1): 16, 19, 30, 44, 58, 64, 74, 87, 106, 125, 132, 172, 180, 188, 217, 223, 234, 254, 275, 282, 301, 310, 317, 335, 338, 362, 378, 391, 422, 462, 471, 492, 504, 512, 541, 579, 613, 647, 680, 706, 720, 762, 773, 803, 809, 821, 835, 866, 871, 891, 919, 934, 944, 950, 954, 963, 1008, 1013, 1028, 1034, 1048, 1050, 1063, 1080, 1128, 1184, 1199, 1206, 1228, 1238, 1256, 1287, 1290, 1294, 1303, 1316, 1341, 1345, 1364, 1379, 1381, 1400, 1404, 1408, 1428, 1437, 1440, 1464, 1489, 1491, 1494, 1499, 1508, 1515, 1518, 1527, 1767, 1778, 2290, 2694, 2999, 3025, 3029, 3039, 3082, 3086, 3099, 3100, 3103, 3107, 3110, 3113, 3126, 3139, 3145, 3146, 3243
Zero-point energy: 833 kJ/mol
Entropy at 298.15 K (vibrations below 60 cm^-1 counted as 60): 672.8 J/(mol K)
Rotational constants (GHz): 0.574, 0.093, 0.086

41
CC(C)(C)[C@@H]1C[C@@H](C#N)N(C(=O)OCC(=O)c2cnsn2)[C@@H]1S
C 2.152 3.034 -0.845
N 6.634 2.937 -2.620
H -2.332 -0.102 1.265
O 0.931 2.337 -0.706
H -0.894 -2.607 2.786
C -1.967 -2.428 2.721
H 2.569 3.308 0.123
H 1.933 3.941 -1.404
C -1.801 -0.908 0.744
O 1.883 1.168 0.989
N -0.154 0.596 0.157
H -2.587 -4.317 0.859
H -2.958 -0.515 -1.091
C -2.413 -2.218 1.274
H -2.479 -3.291 3.148
H -1.444 -1.408 -1.335
H -2.212 -1.558 3.333
C -1.931 -0.626 -0.755
C -1.137 0.678 -0.921
O 2.902 1.070 -1.990
C -2.007 1.856 -0.754
C -3.935 -2.049 1.253
N -2.719 2.757 -0.618
H 1.920 -1.164 0.765
C 5.570 2.164 -2.502
H -0.645 0.752 -1.888
C 4.476 2.805 -1.864
C -2.067 -3.454 0.442
N 4.729 4.059 -1.506
S 0.839 -1.918 0.529
H -2.394 -3.345 -0.592
H -4.415 -2.940 1.657
S 6.251 4.375 -1.960
H -1.003 -3.679 0.445
H -0.120 -0.314 2.031
C -0.321 -0.577 0.997
H -4.308 -1.904 0.238
C 3.153 2.187 -1.604
H 5.575 1.150 -2.868
C 0.972 1.343 0.212
H -4.245 -1.194 1.855